## Heats of reaction (computed, isolated molecules, 298.15 K, ±3 kJ/mol)

reaction	ΔH (kJ/mol)
CP(C)C(CO)Cc1cccs1 + ClCl ⇌ CP(C)C(CO)C(Cl)c1cccs1 + Cl	-122.4
CP(C)C(CO)Cc1cccs1 + O[N+](=O)[O-] ⇌ CP(C)C(CO)Cc1cc([N+](=O)[O-])cs1 + O	-123.6
CP(C)CC(CN)CO ⇌ C=C(CN)CP(C)C + O	35.7
CP(C)CC(CN)CO + ClCl ⇌ CP(CCl)CC(CN)CO + Cl	-108.8
CP(C)CC(CO)C1CCC1 + C ⇌ CCO + CP(C)CCC1CCC1	18.4
CP(C)CC(CO)C1CCC1 ⇌ C=C(CP(C)C)C1CCC1 + O	23.1
CS(=O)(=O)C(CO)CBr ⇌ C=C(CBr)S(C)(=O)=O + O	45.7
CS(=O)(=O)C(CO)CBr ⇌ C=C(CO)S(C)(=O)=O + Br	72.4